Calculated isomers of C10H21BN2O7S3 (isolated molecules, 298.15 K, from a machine-learned potential, ±0.3 kcal/mol)

| isomer | enthalpy above the lowest of these (kcal/mol) |
| --- | --- |
| CC(C)[C@]1(S(C)(=O)=O)CS[C@@H](S(N)(=O)=O)C[C@@H]1B(O)OC(N)=O | 0.0 |
| CC(C)[C@]1(S(C)(=O)=O)CS[C@H](S(N)(=O)=O)C[C@H]1B(O)OC(N)=O | 3.3 |
| CC(C)[C@]1(S(C)(=O)=O)CS[C@H](S(N)(=O)=O)C[C@@H]1B(O)OC(N)=O | 3.8 |
| CC(C)[C@]1(S(C)(=O)=O)CS[C@@H](S(N)(=O)=O)C[C@H]1B(O)OC(N)=O | 5.5 |